Conformers (computed, gas phase, atoms numbered as in the SMILES, hydrogens last, from a machine-learned potential, ±0.004 eV)

c1cc2c(cn1)N[C@H](CCCC1CCCC1)[C@H]1CCC[C@H]1C2

| conformer | shape | ΔE (eV) |
| --- | --- | --- |
| 1 | N7-C8-C9-C10 58°; C8-C9-C10-C11 54°; C9-C10-C11-C12 179°; C10-C11-C12-C13 -177° | 0.000 |
| 2 | N7-C8-C9-C10 64°; C8-C9-C10-C11 54°; C9-C10-C11-C12 55°; C10-C11-C12-C13 59° | 0.014 |
| 3 | N7-C8-C9-C10 71°; C8-C9-C10-C11 -180°; C9-C10-C11-C12 -179°; C10-C11-C12-C13 -179° | 0.017 |
| 4 | N7-C8-C9-C10 71°; C8-C9-C10-C11 -174°; C9-C10-C11-C12 -60°; C10-C11-C12-C13 -58° | 0.027 |
| 5 | N7-C8-C9-C10 61°; C8-C9-C10-C11 178°; C9-C10-C11-C12 177°; C10-C11-C12-C13 68° | 0.048 |

c1cc2c(cn1)N[C@H](CCCC1CCCC1)[C@H]1CCC[C@@H]1C2

| conformer | shape | ΔE (eV) |
| --- | --- | --- |
| 1 | N7-C8-C9-C10 57°; C8-C9-C10-C11 55°; C9-C10-C11-C12 178°; C10-C11-C12-C13 67° | 0.000 |
| 2 | N7-C8-C9-C10 57°; C8-C9-C10-C11 55°; C9-C10-C11-C12 177°; C10-C11-C12-C13 -177° | 0.002 |
| 3 | N7-C8-C9-C10 60°; C8-C9-C10-C11 53°; C9-C10-C11-C12 57°; C10-C11-C12-C13 176° | 0.007 |
| 4 | N7-C8-C9-C10 66°; C8-C9-C10-C11 173°; C9-C10-C11-C12 63°; C10-C11-C12-C13 58° | 0.036 |
| 5 | N7-C8-C9-C10 57°; C8-C9-C10-C11 53°; C9-C10-C11-C12 74°; C10-C11-C12-C13 -73° | 0.074 |

c1cc2c(cn1)N[C@H](CCCC1CCCC1)[C@@H]1CCC[C@@H]1C2

| conformer | shape | ΔE (eV) |
| --- | --- | --- |
| 1 | N7-C8-C9-C10 179°; C8-C9-C10-C11 -168°; C9-C10-C11-C12 -60°; C10-C11-C12-C13 -176° | 0.000 |
| 2 | N7-C8-C9-C10 71°; C8-C9-C10-C11 177°; C9-C10-C11-C12 179°; C10-C11-C12-C13 63° | 0.004 |
| 3 | N7-C8-C9-C10 -179°; C8-C9-C10-C11 -59°; C9-C10-C11-C12 -179°; C10-C11-C12-C13 64° | 0.013 |
| 4 | N7-C8-C9-C10 72°; C8-C9-C10-C11 -175°; C9-C10-C11-C12 -177°; C10-C11-C12-C13 65° | 0.013 |
| 5 | N7-C8-C9-C10 58°; C8-C9-C10-C11 50°; C9-C10-C11-C12 60°; C10-C11-C12-C13 62° | 0.014 |

N#C[C@@H]1CC[C@H](Oc2ccccc2)CC1

| conformer | shape | ΔE (eV) |
| --- | --- | --- |
| 1 | C5-C6-O7-C8 73°; C6-O7-C8-C9 10°; C2 on C3 equatorial; O7 on C6 axial | 0.000 |
| 2 | C5-C6-O7-C8 76°; C6-O7-C8-C9 -175°; C2 on C3 axial; O7 on C6 equatorial | 0.014 |
| 3 | C5-C6-O7-C8 161°; C6-O7-C8-C9 -2°; C2 on C3 axial; O7 on C6 equatorial | 0.015 |
| 4 | C5-C6-O7-C8 -69°; C6-O7-C8-C9 -96°; C2 on C3 axial; O7 on C6 equatorial | 0.161 |